Bond dissociation enthalpies, computed (isolated molecules, 298.15 K, machine-learned potential, ±0.02 eV)

Cc1ccnc(O)c1F

bond: radicals formed; bond dissociation enthalpy (eV)
- C-C: [CH3] + Oc1ncc[c]c1F; 4.640
- C-O: Cc1ccn[c]c1F + [OH]; 4.901
- C-F: Cc1[c]c(O)ncc1 + [F]; 5.405
- C-H: [CH2]c1ccnc(O)c1F + [H]; 3.965
- C-H: Cc1[c]cnc(O)c1F + [H]; 4.966
- C-H: Cc1c[c]nc(O)c1F + [H]; 4.748
- O-H: Cc1ccnc([O])c1F + [H]; 4.095

CC(C)(C)C1C=CCC1

- C-C: [CH3] + C[C](C)C1C=CCC1; 3.757
- C-C: C[C](C)C + [CH]1C=CCC1; 3.041
- C-H: [CH2]C(C)(C)C1C=CCC1 + [H]; 4.406
- C-H: CC(C)(C)[C]1C=CCC1 + [H]; 3.586
- C-H: CC(C)(C)C1[C]=CCC1 + [H]; 4.901
- C-H: CC(C)(C)C1C=[C]CC1 + [H]; 4.919
- C-H: CC(C)(C)C1C=C[CH]C1 + [H]; 3.647
- C-H: CC(C)(C)C1[CH]CC=C1 + [H]; 4.175

OB(O)CC(O)(O)O

- B-O: [OH] + O[B]CC(O)(O)O; 6.514
- C-B: O[B]O + [CH2]C(O)(O)O; 4.704
- C-C: [CH2]B(O)O + O[C](O)O; 3.844
- C-O: OB(O)C[C](O)O + [OH]; 4.462
- O-H: [O]B(O)CC(O)(O)O + [H]; 4.990
- C-H: OB(O)[CH]C(O)(O)O + [H]; 4.231
- O-H: [O]C(O)(O)CB(O)O + [H]; 4.836